Reaction thermochemistry, computed (gas phase, 298.15 K, from a machine-learned potential, ±0.6 kcal/mol)

reaction: type | reaction enthalpy (kcal/mol) | ΔG (kcal/mol) | log10 K
- CSCOC(=O)NCc1ccccc1 + ClCl -> CSCOC(=O)NC(Cl)c1ccccc1 + Cl: chlorination of a saturated carbon | -29.1 | -28.7 | 21.1
- CSCOC(=O)NCc1ccccc1 + C -> CNC(=O)OCSC + Cc1ccccc1: exchange of groups with methane | 4.9 | 0.4 | -0.3
- CSCOC(=O)NCc1ccccc1 + O[N+](=O)[O-] -> CSCOC(=O)NCc1cccc([N+](=O)[O-])c1 + O: nitration of the aromatic ring with nitric acid | -30.0 | -28.4 | 20.8
- CSCOC(=O)NCc1ccccc1 + OO -> CS(=O)COC(=O)NCc1ccccc1 + O: oxidation of the sulfur atom with hydrogen peroxide | -50.0 | -47.9 | 35.1
- N#CCNC(=O)OCBr + C -> C#N + CCNC(=O)OCBr: exchange of groups with methane | 5.4 | 4.9 | -3.6
- N#CCNC(=O)OCBr + O -> N#CCNC(=O)O + OCBr: hydrolysis of the C(=O)-O bond | 0.5 | -1.2 | 0.9
- N#CCNC(=O)OCBr + ClCl -> N#CC(Cl)NC(=O)OCBr + Cl: chlorination of a saturated carbon | -21.3 | -20.1 | 14.8
- N#CCNC(=O)OCBr + C -> CC#N + CNC(=O)OCBr: exchange of groups with methane | 0.1 | -2.3 | 1.7
- N#CCNC(=O)OCCO -> N#CCNC(=O)OCC=O + [H][H]: loss of hydrogen from the alcohol | 20.4 | 11.4 | -8.4
- N#CCNC(=O)OCCO + O -> NC(=O)CNC(=O)OCCO: addition of water to the C≡N bond | -22.8 | -12.0 | 8.8
- N#CCNC(=O)OCCO + ClCl -> N#CCNC(=O)OCC(O)Cl + Cl: chlorination of a saturated carbon | -33.1 | -31.9 | 23.4
- N#CCNC(=O)OCCO + O -> N#CCN + O=C(O)OCCO: hydrolysis of the C(=O)-N bond | 5.7 | 4.1 | -3.0
- N#CCNC(=O)OCO + ClCl -> N#CC(Cl)NC(=O)OCO + Cl: chlorination of a saturated carbon | -25.1 | -24.4 | 17.9
- N#CCNC(=O)OCO -> N#CCNC(=O)OC=O + [H][H]: loss of hydrogen from the alcohol | 14.7 | 5.4 | -3.9
- N#CCNC(=O)OCO + O -> N#CCN + O=C(O)OCO: hydrolysis of the C(=O)-N bond | 5.9 | 4.9 | -3.6
- N#CCNC(=O)OCO + O -> N#CCNC(=O)O + OCO: hydrolysis of the C(=O)-O bond | 3.7 | 2.3 | -1.7